**Bonds broken and formed, computed (gas phase, 298.15 K, bond dissociation enthalpies in kJ/mol, machine-learned potential, ±2 kJ/mol)**

CC1CCC(C2CCC2)C1 + methane (C) → CC1CCC(C)C1 + cyclobutane (C1CCC1)
Broken: C-C in CC1CCC(C2CCC2)C1 364.1, C-H in methane (C) 438.0
Formed: C-C in CC1CCC(C)C1 360.0, C-H in cyclobutane (C1CCC1) 417.6
ΔH = 802.1 - 777.6 = 24.5 kJ/mol